Computed geometry (gas phase, Å, at the energy minimum):

C#C[C@H]1CCC=C[C@@H]1C(N)=O, C9H11NO

22
C#C[C@H]1CCC=C[C@@H]1C(N)=O
C 0.87 1.97 0.13
H -1.44 -1.47 1.88
C 0.81 0.58 -0.50
C -0.64 0.32 -0.96
C 1.31 -0.53 0.38
H 1.44 0.65 -1.38
H 2.38 -0.64 0.49
C -0.99 -1.35 0.90
H 0.93 -2.19 1.59
H -1.32 -2.21 0.30
C -0.68 -0.73 -1.98
H -1.43 0.76 0.98
H -1.01 1.25 -1.40
O 0.51 2.96 -0.49
C -0.72 -1.60 -2.81
C 0.50 -1.39 1.00
H 1.36 2.94 1.85
H 1.51 1.21 1.93
H -2.53 -0.16 -0.04
N 1.36 2.05 1.40
H -0.75 -2.37 -3.54
C -1.49 -0.06 0.26

Rotational constants (GHz): 1.681, 0.948, 0.772

C#C[C@H]1CCC=C[C@H]1[C@H]1CO1, C10H12O

23
C#C[C@H]1CCC=C[C@H]1[C@H]1CO1
H -1.82 -0.26 0.65
H -0.75 -1.06 -1.28
C -0.07 -0.68 -0.52
C 1.13 1.40 -1.26
H 1.19 -1.66 1.00
C -1.19 1.56 -0.34
O 0.82 -2.99 -0.61
C 0.09 2.31 -0.68
H -1.85 2.18 0.26
H 0.49 2.79 0.22
C 1.05 0.07 -1.20
H -0.13 -3.79 1.13
C -0.29 -3.12 0.30
C -0.19 0.53 1.66
H 1.98 1.86 -1.75
H -1.26 -3.17 -0.18
H 0.87 1.01 3.61
C 0.38 0.79 2.70
H -0.13 3.12 -1.38
H -1.72 1.30 -1.26
C -0.88 0.25 0.40
C 0.47 -1.87 0.21
H 1.82 -0.54 -1.66

Rotational constants (GHz): 1.732, 0.888, 0.721

C#C[C@H]1CCC=C[C@H]1[C@@H]1CO1, C10H12O

23
C#C[C@H]1CCC=C[C@H]1[C@@H]1CO1
C -0.36 -2.27 -0.67
H -0.78 2.14 0.06
O 0.89 2.57 1.28
C -0.11 -1.21 -1.71
H 2.26 2.71 -0.34
C 0.66 0.47 -0.02
H -0.33 -1.46 -2.74
C 0.27 -1.91 0.67
C 0.28 1.91 0.17
C 0.35 0.01 -1.42
H 0.91 3.96 -0.32
H 1.74 0.41 0.15
C -0.01 -0.45 1.03
H 0.43 -0.22 2.00
C 1.25 2.97 -0.04
H -0.10 -2.57 1.45
H -3.69 0.12 1.28
C -1.45 -0.21 1.13
H -1.44 -2.40 -0.55
H 0.52 0.72 -2.21
C -2.64 -0.04 1.21
H 0.02 -3.23 -1.02
H 1.35 -2.04 0.61

Rotational constants (GHz): 1.750, 0.890, 0.729

C#C[C@H]1CCC=C[C@@H]1[C@@H]1CO1, C10H12O

23
C#C[C@H]1CCC=C[C@@H]1[C@@H]1CO1
H 2.20 1.52 0.01
C 0.23 0.57 -0.31
H 0.62 -2.02 -0.97
C -0.45 1.84 0.12
H -3.80 -1.11 -1.45
H 2.32 -2.57 0.66
H -0.68 -0.49 1.31
C -1.81 -0.82 -0.41
C -0.51 -0.65 0.24
C 2.28 -0.45 0.73
H 1.39 -1.92 1.98
C 1.62 -1.78 0.92
O -0.09 3.02 -0.61
H -0.51 1.99 1.19
H -1.66 2.08 -1.70
H 0.21 0.54 -1.40
C -1.42 2.52 -0.73
C -2.87 -0.97 -0.97
H 3.30 -0.33 1.06
C 0.36 -1.91 0.09
C 1.67 0.59 0.15
H -0.21 -2.79 0.38
H -2.19 3.14 -0.29

Rotational constants (GHz): 1.468, 1.020, 0.630